Vibrations, calculated (gas phase, harmonic)

**CS/C=C\C=N/[S@](C)=O, C5H9NOS2**

Harmonic vibrations (cm^-1): 36, 39, 64, 110, 155, 172, 216, 238, 251, 297, 341, 408, 508, 554, 620, 697, 726, 742, 763, 778, 950, 961, 972, 980, 993, 1002, 1104, 1134, 1237, 1332, 1354, 1369, 1411, 1458, 1466, 1479, 1491, 1588, 1643, 3054, 3054, 3093, 3148, 3157, 3162, 3164, 3175, 3231
Zero-point energy: 85.6 kcal/mol
Entropy at 298.15 K (vibrations below 60 cm^-1 counted as 60): 444.3 J/(mol K)
Rotational constants (GHz): 4.169, 0.423, 0.399

**CS/N=C/C=C/C(=O)O, C5H7NO2S**

Harmonic vibrations (cm^-1): 45, 74, 82, 119, 149, 182, 238, 250, 326, 348, 456, 534, 602, 659, 736, 743, 792, 873, 958, 960, 982, 994, 1015, 1140, 1196, 1254, 1303, 1355, 1363, 1399, 1466, 1489, 1598, 1678, 1799, 3056, 3062, 3152, 3160, 3194, 3199, 3776
Zero-point energy: 74.0 kcal/mol
Entropy at 298.15 K (vibrations below 60 cm^-1 counted as 60): 423.8 J/(mol K)
Rotational constants (GHz): 6.540, 0.395, 0.373

**CS/N=C/C=C/C(F)(F)F, C5H6F3NS**

Harmonic vibrations (cm^-1): 35, 72, 74, 98, 148, 184, 202, 233, 305, 331, 430, 437, 487, 578, 581, 690, 743, 791, 842, 890, 955, 982, 994, 1003, 1138, 1178, 1207, 1286, 1310, 1332, 1356, 1380, 1466, 1489, 1609, 1706, 3056, 3063, 3152, 3161, 3196, 3206
Zero-point energy: 67.7 kcal/mol
Entropy at 298.15 K (vibrations below 60 cm^-1 counted as 60): 440.1 J/(mol K)
Rotational constants (GHz): 4.044, 0.322, 0.315

**CS/N=C/C=C\C(F)(F)F, C5H6F3NS**

Harmonic vibrations (cm^-1): 27, 50, 74, 126, 156, 162, 195, 266, 328, 346, 421, 480, 522, 573, 595, 713, 746, 750, 821, 850, 952, 981, 993, 998, 1091, 1175, 1209, 1235, 1292, 1356, 1373, 1441, 1466, 1489, 1597, 1682, 3055, 3102, 3151, 3160, 3192, 3224
Zero-point energy: 67.8 kcal/mol
Entropy at 298.15 K (vibrations below 60 cm^-1 counted as 60): 436.9 J/(mol K)
Rotational constants (GHz): 3.449, 0.412, 0.394